# Calculated conformers of C=CO[C@@H](/C=C\CCl)[N+](=O)[O-] (gas phase, atoms numbered as in the SMILES, hydrogens last, ±0.004 eV)

{"conformer": "1", "shape": "C1-C2-O3-C4 4°; C2-O3-C4-C5 170°; O3-C4-C5-C6 -154°; C5-C6-C7-Cl8 122°; O3-C4-N9-O10 152°", "energy_above_the_lowest_ev": 0.000}
{"conformer": "2", "shape": "C1-C2-O3-C4 5°; C2-O3-C4-C5 169°; O3-C4-C5-C6 40°; C5-C6-C7-Cl8 -116°; O3-C4-N9-O10 -32°", "energy_above_the_lowest_ev": 0.054}
{"conformer": "3", "shape": "C1-C2-O3-C4 4°; C2-O3-C4-C5 170°; O3-C4-C5-C6 39°; C5-C6-C7-Cl8 134°; O3-C4-N9-O10 -31°", "energy_above_the_lowest_ev": 0.070}
{"conformer": "4", "shape": "C1-C2-O3-C4 173°; C2-O3-C4-C5 169°; O3-C4-C5-C6 -155°; C5-C6-C7-Cl8 124°; O3-C4-N9-O10 164°", "energy_above_the_lowest_ev": 0.076}
{"conformer": "5", "shape": "C1-C2-O3-C4 -5°; C2-O3-C4-C5 82°; O3-C4-C5-C6 -152°; C5-C6-C7-Cl8 109°; O3-C4-N9-O10 -29°", "energy_above_the_lowest_ev": 0.120}